Bond dissociation enthalpies, computed (isolated molecules, 298.15 K, ±0.6 kcal/mol):

Cc1ccc(-c2cccc(C=CBr)c2)cc1:

bond: radicals formed, bond dissociation enthalpy (kcal/mol)
C-C: Cc1cc[c]cc1 + BrC=Cc1c[c]ccc1, 118.6
C-C: Cc1ccc(-c2c[c]ccc2)cc1 + [CH]=CBr, 115.1
C-H: Cc1ccc(-c2[c]ccc(C=CBr)c2)cc1 + [H] (hydrogen atom), 112.9
C-H: Cc1ccc(-c2c[c]cc(C=CBr)c2)cc1 + [H] (hydrogen atom), 112.7
C-H: Cc1[c]cc(-c2cccc(C=CBr)c2)cc1 + [H] (hydrogen atom), 112.5
C-H: Cc1c[c]c(-c2cccc(C=CBr)c2)cc1 + [H] (hydrogen atom), 112.3
C-H: Cc1ccc(-c2cc[c]c(C=CBr)c2)cc1 + [H] (hydrogen atom), 112.3
C-H: Cc1ccc(-c2[c]c(C=CBr)ccc2)cc1 + [H] (hydrogen atom), 111.2
C-H: Cc1ccc(-c2cccc(C=[C]Br)c2)cc1 + [H] (hydrogen atom), 108.3
C-C: [CH3] (methyl radical) + BrC=Cc1cccc(-c2cc[c]cc2)c1, 103.6
C-H: Cc1ccc(-c2cccc([C]=CBr)c2)cc1 + [H] (hydrogen atom), 101.6
C-H: [CH2]c1ccc(-c2cccc(C=CBr)c2)cc1 + [H] (hydrogen atom), 88.9
C-Br: [CH]=Cc1cccc(-c2ccc(C)cc2)c1 + [Br] (bromine atom), 80.9

Cc1ccc(C=Cc2ccccc2)cc1:

C-C: Cc1cc[c]cc1 + [CH]=Cc1ccccc1, 117.4
C-C: [CH]=Cc1ccc(C)cc1 + [c]1ccccc1 (phenyl radical), 117.0
C-H: Cc1ccc(C=Cc2cc[c]cc2)cc1 + [H] (hydrogen atom), 113.0
C-H: Cc1ccc(C=Cc2c[c]ccc2)cc1 + [H] (hydrogen atom), 112.5
C-H: Cc1[c]cc(C=Cc2ccccc2)cc1 + [H] (hydrogen atom), 112.3
C-H: Cc1ccc(C=Cc2[c]cccc2)cc1 + [H] (hydrogen atom), 111.9
C-H: Cc1c[c]c(C=Cc2ccccc2)cc1 + [H] (hydrogen atom), 111.8
C-H: Cc1ccc(C=[C]c2ccccc2)cc1 + [H] (hydrogen atom), 103.7
C-H: Cc1ccc([C]=Cc2ccccc2)cc1 + [H] (hydrogen atom), 103.6
C-C: [CH3] (methyl radical) + [c]1ccc(C=Cc2ccccc2)cc1, 103.5
C-H: [CH2]c1ccc(C=Cc2ccccc2)cc1 + [H] (hydrogen atom), 87.4

Cc1cccc(C=CCN)c1:

C-C: Cc1c[c]ccc1 + [CH]=CCN, 116.5
C-H: Cc1cc[c]c(C=CCN)c1 + [H] (hydrogen atom), 113.1
C-H: Cc1[c]ccc(C=CCN)c1 + [H] (hydrogen atom), 112.7
C-H: Cc1c[c]cc(C=CCN)c1 + [H] (hydrogen atom), 112.5
C-H: Cc1[c]c(C=CCN)ccc1 + [H] (hydrogen atom), 112.1
C-H: Cc1cccc(C=[C]CN)c1 + [H] (hydrogen atom), 107.9
C-C: [CH3] (methyl radical) + NCC=Cc1c[c]ccc1, 103.1
C-H: Cc1cccc([C]=CCN)c1 + [H] (hydrogen atom), 102.9
N-H: Cc1cccc(C=CC[NH])c1 + [H] (hydrogen atom), 100.3
C-C: [CH]=Cc1cccc(C)c1 + [CH2]N, 93.6
C-H: [CH2]c1cccc(C=CCN)c1 + [H] (hydrogen atom), 89.5
C-H: Cc1cccc(C=C[CH]N)c1 + [H] (hydrogen atom), 73.3
C-N: [CH2]C=Cc1cccc(C)c1 + [NH2] (amino radical), 66.5